## Geometry and vibrations of CC(C)[C@@H]1C=CCC[C@H]1S(C)(=O)=O, C10H18O2S, computed (isolated molecules, Å, at the energy minimum)

31
C10H18O2S
C 1.9746 -0.4418 -2.1339
C 1.8585 0.2587 -0.7852
C 2.6186 -0.5063 0.2909
C 0.3828 0.5363 -0.4186
C 0.2735 1.5534 0.6816
C -0.3575 1.3762 1.8445
C -1.0227 0.0919 2.2352
C -0.5454 -1.0719 1.3767
C -0.4228 -0.7364 -0.1086
S -1.9995 -0.7361 -0.9694
C -2.8027 0.8020 -0.6215
O -1.6957 -0.7362 -2.3742
O -2.8088 -1.7845 -0.4137
H 1.5470 -1.4449 -2.1039
H 1.4547 0.1113 -2.9156
H 3.0217 -0.5417 -2.4192
H 2.3219 1.2458 -0.8825
H 2.5221 -0.0323 1.2677
H 3.6778 -0.5539 0.0393
H 2.2587 -1.5337 0.3700
H -0.0413 0.9876 -1.3224
H 0.7461 2.5090 0.4805
H -0.3948 2.1962 2.5513
H -2.1098 0.1965 2.1774
H -0.8108 -0.1244 3.2834
H 0.4486 -1.3636 1.7157
H -1.1980 -1.9353 1.4930
H 0.0341 -1.5887 -0.6195
H -3.7072 0.7751 -1.2256
H -2.1708 1.6303 -0.9256
H -3.0527 0.8613 0.4320

Harmonic vibrations (cm^-1): 47, 63, 89, 142, 164, 179, 200, 222, 228, 257, 291, 298, 323, 335, 372, 401, 439, 474, 488, 513, 562, 590, 690, 719, 753, 807, 843, 873, 908, 932, 947, 961, 969, 979, 986, 999, 1026, 1045, 1072, 1110, 1142, 1159, 1167, 1179, 1202, 1213, 1271, 1282, 1311, 1324, 1344, 1354, 1359, 1373, 1380, 1387, 1406, 1415, 1431, 1434, 1456, 1458, 1485, 1492, 1502, 1504, 1514, 1517, 1704, 3009, 3016, 3029, 3030, 3035, 3051, 3063, 3070, 3076, 3101, 3107, 3113, 3117, 3119, 3143, 3169, 3170, 3193
Zero-point energy: 710 kJ/mol
Entropy at 298.15 K (vibrations below 60 cm^-1 counted as 60): 483.3 J/(mol K)
Rotational constants (GHz): 0.942, 0.651, 0.497